Electron affinities of radicals (computed, isolated molecules, 298.15 K, ±0.5 kcal/mol):

radical	anion	electron affinity (kcal/mol)
CC(C)[C](C=O)NC(=O)c1ccccc1	CC(C)[C-](C=O)NC(=O)c1ccccc1	44.8
O=C1CCC(C(F)(F)F)C[C]1S	O=C1CCC(C(F)(F)F)C[C-]1S	45.4
CO[CH]C(=O)c1cccc([N+](=O)[O-])c1	CO[CH-]C(=O)c1cccc([N+](=O)[O-])c1	49.8
O=C1[CH]CC(C(F)(F)F)CC1S	O=C1[CH-]CC(C(F)(F)F)CC1S	55.3
CCCC([O])CBr	CCCC([O-])CBr	59.3
O=C1CCC(C(F)(F)F)CC1[S]	O=C1CCC(C(F)(F)F)CC1[S-]	67.1
C#Cc1coc([S])n1	C#Cc1coc([S-])n1	68.2
[C]#Cc1coc(S)n1	[C-]#Cc1coc(S)n1	76.4
CC(C)C(C=O)[N]C(=O)c1ccccc1	CC(C)C(C=O)[N-]C(=O)c1ccccc1	77.9